## Electron affinities of radicals (calculated, isolated molecules, 298.15 K, from a machine-learned potential, ±0.5 kcal/mol)

radical: anion | electron affinity (kcal/mol)
- CSCOC(=O)[N]CF: CSCOC(=O)[N-]CF | 75.3
- CSCOC(=O)[N]CO: CSCOC(=O)[N-]CO | 74.6
- CSCOC(=O)NC[O]: CSCOC(=O)NC[O-] | 60.4
- CSCOC(=O)[N]CS: CSCOC(=O)[N-]CS | 76.4
- CSCOC(=O)NC[S]: CSCOC(=O)NC[S-] | 60.3
- N#C[CH]NC(=O)OCO: N#C[CH-]NC(=O)OCO | 38.9
- N#CC[N]C(=O)OCO: N#CC[N-]C(=O)OCO | 84.9
- N#C[CH]NC(=O)OCS: N#C[CH-]NC(=O)OCS | 40.5
- N#CC[N]C(=O)OCS: N#CC[N-]C(=O)OCS | 84.9
- N#CCNC(=O)OC[S]: N#CCNC(=O)OC[S-] | 69.2
- [NH]CCOC(=O)NCO: [NH-]CCOC(=O)NCO | 26.2
- NCCOC(=O)[N]CO: NCCOC(=O)[N-]CO | 70.7
- NCCOC(=O)NC[O]: NCCOC(=O)NC[O-] | 58.8